## Proton affinities (calculated, isolated molecules, 298.15 K, ±0.5 kcal/mol)

### CC(=O)c1nc(C)co1

| ion formed | atom | proton affinity (kcal/mol) |
| --- | --- | --- |
| CC(=O)c1[nH+]c(C)co1 | N | 214.1 |

### CC(=O)c1nc(C2CC2)co1

| ion formed | atom | proton affinity (kcal/mol) |
| --- | --- | --- |
| CC(=O)c1[nH+]c(C2CC2)co1 | N | 214.8 |
| CC(=[OH+])c1nc(C2CC2)co1 | O | 204.6 |